Conformers of COc1cc(C)ccc1[C@](C)(F)Oc1ncc[nH]1, computed (gas phase, atoms numbered as in the SMILES, hydrogens last, ±0.4 kJ/mol):

conformer: shape | relative energy (kJ/mol)
- 1: C1-O2-C3-C4 -1°; C8-C9-C10-C11 -104°; C9-C10-O13-C14 57°; C10-O13-C14-N15 -141° | 0.0
- 2: C1-O2-C3-C4 -2°; C8-C9-C10-C11 -112°; C9-C10-O13-C14 -173°; C10-O13-C14-N15 118° | 1.1
- 3: C1-O2-C3-C4 -1°; C8-C9-C10-C11 115°; C9-C10-O13-C14 -180°; C10-O13-C14-N15 0° | 7.2
- 4: C1-O2-C3-C4 4°; C8-C9-C10-C11 -2°; C9-C10-O13-C14 -44°; C10-O13-C14-N15 -47° | 9.2
- 5: C1-O2-C3-C4 7°; C8-C9-C10-C11 -3°; C9-C10-O13-C14 -44°; C10-O13-C14-N15 -52° | 9.4